Bond dissociation enthalpies, calculated (isolated molecules, 298.15 K, machine-learned potential, ±0.02 eV):

Cc1cccc([N+](=O)[O-])c1C:

bond: radicals formed, bond dissociation enthalpy (eV)
C-C: [CH3] + Cc1[c]cccc1[N+](=O)[O-], 4.462
C-C: Cc1[c]c([N+](=O)[O-])ccc1 + [CH3], 4.464
C-H: [CH2]c1cccc([N+](=O)[O-])c1C + [H], 3.920
C-H: Cc1[c]ccc([N+](=O)[O-])c1C + [H], 4.893
C-H: Cc1c[c]cc([N+](=O)[O-])c1C + [H], 4.926
C-H: Cc1cc[c]c([N+](=O)[O-])c1C + [H], 5.005
C-H: [CH2]c1c(C)cccc1[N+](=O)[O-] + [H], 3.908
C-N: Cc1[c]cccc1C + O=[N+][O-], 3.060

FC(F)(F)c1c(Br)cccc1-c1ccccc1:

C-F: [F] + F[C](F)c1c(Br)cccc1-c1ccccc1, 5.141
C-C: F[C](F)F + Brc1[c]c(-c2ccccc2)ccc1, 4.396
C-Br: FC(F)(F)c1[c]cccc1-c1ccccc1 + [Br], 3.300
C-C: FC(F)(F)c1[c]cccc1Br + [c]1ccccc1, 4.880
C-H: FC(F)(F)c1c(Br)[c]ccc1-c1ccccc1 + [H], 4.951
C-H: FC(F)(F)c1c(Br)c[c]cc1-c1ccccc1 + [H], 4.897
C-H: FC(F)(F)c1c(-c2ccccc2)[c]ccc1Br + [H], 4.946
C-H: FC(F)(F)c1c(Br)cccc1-c1[c]cccc1 + [H], 4.900
C-H: FC(F)(F)c1c(Br)cccc1-c1c[c]ccc1 + [H], 4.887
C-H: FC(F)(F)c1c(Br)cccc1-c1cc[c]cc1 + [H], 4.902

FC(F)(F)c1cccc(S)c1Br:

C-F: [F] + F[C](F)c1cccc(S)c1Br, 5.199
C-C: F[C](F)F + Sc1ccc[c]c1Br, 4.635
C-S: FC(F)(F)c1ccc[c]c1Br + [SH], 3.830
C-Br: FC(F)(F)c1[c]c(S)ccc1 + [Br], 3.447
C-H: FC(F)(F)c1[c]ccc(S)c1Br + [H], 4.960
C-H: FC(F)(F)c1c[c]cc(S)c1Br + [H], 4.939
C-H: FC(F)(F)c1cc[c]c(S)c1Br + [H], 4.915
S-H: FC(F)(F)c1cccc([S])c1Br + [H], 3.614